**Calculated vibrations of COC(=O)c1cc(C#N)cc(C(C)=O)c1, C11H9NO3 (isolated molecules, harmonic)**

Harmonic vibrations (cm^-1): 41, 45, 82, 100, 120, 136, 157, 168, 180, 216, 224, 314, 335, 354, 389, 412, 447, 491, 497, 560, 591, 613, 636, 694, 761, 783, 867, 912, 937, 956, 971, 990, 1014, 1029, 1049, 1118, 1148, 1186, 1202, 1227, 1276, 1281, 1341, 1358, 1399, 1466, 1470, 1477, 1485, 1487, 1497, 1508, 1643, 1645, 1755, 1784, 2286, 3048, 3070, 3118, 3155, 3170, 3187, 3214, 3215, 3227
Zero-point energy: 470 kJ/mol
Entropy at 298.15 K (vibrations below 60 cm^-1 counted as 60): 501.2 J/(mol K)
Rotational constants (GHz): 0.712, 0.430, 0.269